Electron affinities of radicals, calculated (gas phase, 298.15 K, ±0.5 kcal/mol)

radical: anion; electron affinity (kcal/mol)
- CC(C)(CCl)C([NH])=O: CC(C)(CCl)C([NH-])=O; 74.2
- CC(C)(CF)C([O])=O: CC(C)(CF)C(=O)[O-]; 85.4
- CC(C)(CF)C([NH])=O: CC(C)(CF)C([NH-])=O; 71.1
- [CH2]S(=O)(=O)C(C)(C)CF: [CH2-]S(=O)(=O)C(C)(C)CF; 57.3